Bond dissociation enthalpy by substituent, computed (gas phase, 298.15 K, ±2 kJ/mol)

substituent: molecule | product | bond dissociation enthalpy (kJ/mol)
cyclopropyl: CSC1CCN(C2CC2)CC1 | CS[C]1CCN(C2CC2)CC1 + [H] | 384.1
dimethylamino: CSC1CCN(N(C)C)CC1 | CS[C]1CCN(N(C)C)CC1 + [H] | 387.4
amino: CSC1CCN(N)CC1 | CS[C]1CCN(N)CC1 + [H] | 387.4
hydroxymethyl: CSC1CCN(CO)CC1 | CS[C]1CCN(CO)CC1 + [H] | 387.6
methoxy: CON1CCC(SC)CC1 | CON1CC[C](SC)CC1 + [H] | 387.8